Calculated positions (Å) and forces (kcal/mol/Å, ±0.2), a distorted molecule. Atoms in the order of the SMILES, hydrogens last

**N[C@@H](C(=O)NC[N+](=O)[O-])C1CCC1**

Energy above the relaxed shape: 11.7 kcal/mol

atom x y z Fx Fy Fz
N1 1.453 0.525 -1.175 -3.8 2.7 5.0
C2 0.473 0.680 -0.101 -0.4 68.2 20.6
C3 -0.911 0.277 -0.580 -2.5 7.6 2.5
O4 -1.929 0.713 -0.081 0.5 -1.9 -0.9
N5 -0.913 -0.665 -1.577 0.5 -0.3 -0.2
C6 -2.112 -0.945 -2.251 -0.4 -0.2 0.3
N7 -2.443 0.104 -3.316 -0.1 0.3 0.0
O8 -1.648 1.002 -3.517 0.3 0.1 -0.1
O9 -3.501 -0.064 -3.896 0.1 -0.3 0.2
C10 0.866 -0.200 1.072 -0.6 6.5 0.7
C11 2.100 0.218 1.905 1.3 -0.6 0.3
C12 1.343 -0.258 3.164 -0.1 -0.3 0.9
C13 0.027 -0.138 2.365 0.0 -0.3 0.2
H14 2.388 0.539 -0.790 0.3 0.0 0.5
H15 1.390 1.290 -1.834 -0.6 -0.1 -0.6
H16 0.352 1.915 0.331 6.2 -81.3 -27.4
H17 -0.024 -0.797 -2.037 0.0 -0.1 -0.2
H18 -2.958 -0.918 -1.574 0.3 -0.1 -0.2
H19 -2.077 -1.882 -2.797 0.0 0.1 0.2
H20 0.972 -1.232 0.727 -0.4 0.4 -0.7
H21 3.059 -0.246 1.678 -0.3 -0.1 0.1
H22 2.215 1.302 1.902 -0.4 0.0 -0.4
H23 1.443 0.336 4.069 0.1 -0.2 -0.4
H24 1.575 -1.297 3.394 0.1 0.1 0.1
H25 -0.736 -0.898 2.508 -0.3 -0.4 0.1
H26 -0.428 0.844 2.481 0.2 0.2 -0.4